## Bond strengths, calculated (isolated molecules, 298.15 K, machine-learned potential, ±2 kJ/mol)

### CSCC(C)CC(C)=O

{"bond": "C-S", "radicals_formed": "methyl radical, [CH3] + CC(=O)CC(C)C[S]", "bond_dissociation_enthalpy_kj_per_mol": 309}
{"bond": "C-S", "radicals_formed": "C[S] + [CH2]C(C)CC(C)=O", "bond_dissociation_enthalpy_kj_per_mol": 313}
{"bond": "C-C", "radicals_formed": "[CH2]SC + C[CH]CC(C)=O", "bond_dissociation_enthalpy_kj_per_mol": 345}
{"bond": "C-C", "radicals_formed": "C[CH]CSC + [CH2]C(C)=O", "bond_dissociation_enthalpy_kj_per_mol": 348}
{"bond": "C-C", "radicals_formed": "[CH2]C(C)CSC + acetyl radical, C[C]=O", "bond_dissociation_enthalpy_kj_per_mol": 359}
{"bond": "C-C", "radicals_formed": "CSCC(C)C[C]=O + methyl radical, [CH3]", "bond_dissociation_enthalpy_kj_per_mol": 360}
{"bond": "C-C", "radicals_formed": "CSC[CH]CC(C)=O + methyl radical, [CH3]", "bond_dissociation_enthalpy_kj_per_mol": 368}
{"bond": "C-H", "radicals_formed": "CSCC(C)[CH]C(C)=O + hydrogen atom, [H]", "bond_dissociation_enthalpy_kj_per_mol": 390}
{"bond": "C-H", "radicals_formed": "[CH2]SCC(C)CC(C)=O + hydrogen atom, [H]", "bond_dissociation_enthalpy_kj_per_mol": 396}
{"bond": "C-H", "radicals_formed": "CS[CH]C(C)CC(C)=O + hydrogen atom, [H]", "bond_dissociation_enthalpy_kj_per_mol": 396}
{"bond": "C-H", "radicals_formed": "CSC[C](C)CC(C)=O + hydrogen atom, [H]", "bond_dissociation_enthalpy_kj_per_mol": 407}
{"bond": "C-H", "radicals_formed": "[CH2]C(=O)CC(C)CSC + hydrogen atom, [H]", "bond_dissociation_enthalpy_kj_per_mol": 408}
{"bond": "C-H", "radicals_formed": "[CH2]C(CSC)CC(C)=O + hydrogen atom, [H]", "bond_dissociation_enthalpy_kj_per_mol": 426}

### O=CCOC(=O)CBr

{"bond": "C-Br", "radicals_formed": "[CH2]C(=O)OCC=O + bromine atom, [Br]", "bond_dissociation_enthalpy_kj_per_mol": 263}
{"bond": "C-O", "radicals_formed": "[CH2]C=O + [O]C(=O)CBr", "bond_dissociation_enthalpy_kj_per_mol": 337}
{"bond": "C-C", "radicals_formed": "formyl radical, [CH]=O + [CH2]OC(=O)CBr", "bond_dissociation_enthalpy_kj_per_mol": 339}
{"bond": "C-H", "radicals_formed": "O=C[CH]OC(=O)CBr + hydrogen atom, [H]", "bond_dissociation_enthalpy_kj_per_mol": 374}
{"bond": "C-H", "radicals_formed": "O=[C]COC(=O)CBr + hydrogen atom, [H]", "bond_dissociation_enthalpy_kj_per_mol": 376}
{"bond": "C-C", "radicals_formed": "O=[C]OCC=O + [CH2]Br", "bond_dissociation_enthalpy_kj_per_mol": 380}
{"bond": "C-H", "radicals_formed": "O=CCOC(=O)[CH]Br + hydrogen atom, [H]", "bond_dissociation_enthalpy_kj_per_mol": 391}
{"bond": "C-O", "radicals_formed": "[O]CC=O + O=[C]CBr", "bond_dissociation_enthalpy_kj_per_mol": 408}

### CCc1cccc(S(=O)(=O)NCN)c1

{"bond": "N-S", "radicals_formed": "CCc1cccc([S](=O)=O)c1 + [NH]CN", "bond_dissociation_enthalpy_kj_per_mol": 306}
{"bond": "C-C", "radicals_formed": "methyl radical, [CH3] + [CH2]c1cccc(S(=O)(=O)NCN)c1", "bond_dissociation_enthalpy_kj_per_mol": 321}
{"bond": "C-N", "radicals_formed": "[CH2]NS(=O)(=O)c1cccc(CC)c1 + amino radical, [NH2]", "bond_dissociation_enthalpy_kj_per_mol": 349}
{"bond": "C-S", "radicals_formed": "CCc1c[c]ccc1 + NCN[S](=O)=O", "bond_dissociation_enthalpy_kj_per_mol": 350}
{"bond": "C-N", "radicals_formed": "CCc1cccc(S([NH])(=O)=O)c1 + [CH2]N", "bond_dissociation_enthalpy_kj_per_mol": 354}
{"bond": "C-H", "radicals_formed": "C[CH]c1cccc(S(=O)(=O)NCN)c1 + hydrogen atom, [H]", "bond_dissociation_enthalpy_kj_per_mol": 366}
{"bond": "C-H", "radicals_formed": "CCc1cccc(S(=O)(=O)N[CH]N)c1 + hydrogen atom, [H]", "bond_dissociation_enthalpy_kj_per_mol": 380}
{"bond": "N-H", "radicals_formed": "CCc1cccc(S(=O)(=O)NC[NH])c1 + hydrogen atom, [H]", "bond_dissociation_enthalpy_kj_per_mol": 425}
{"bond": "C-H", "radicals_formed": "[CH2]Cc1cccc(S(=O)(=O)NCN)c1 + hydrogen atom, [H]", "bond_dissociation_enthalpy_kj_per_mol": 427}
{"bond": "N-H", "radicals_formed": "CCc1cccc(S(=O)(=O)[N]CN)c1 + hydrogen atom, [H]", "bond_dissociation_enthalpy_kj_per_mol": 428}
{"bond": "C-C", "radicals_formed": "ethyl radical, [CH2]C + NCNS(=O)(=O)c1c[c]ccc1", "bond_dissociation_enthalpy_kj_per_mol": 432}
{"bond": "C-H", "radicals_formed": "CCc1[c]ccc(S(=O)(=O)NCN)c1 + hydrogen atom, [H]", "bond_dissociation_enthalpy_kj_per_mol": 473}
{"bond": "C-H", "radicals_formed": "CCc1c[c]cc(S(=O)(=O)NCN)c1 + hydrogen atom, [H]", "bond_dissociation_enthalpy_kj_per_mol": 473}
{"bond": "C-H", "radicals_formed": "CCc1[c]c(S(=O)(=O)NCN)ccc1 + hydrogen atom, [H]", "bond_dissociation_enthalpy_kj_per_mol": 477}
{"bond": "C-H", "radicals_formed": "CCc1cc[c]c(S(=O)(=O)NCN)c1 + hydrogen atom, [H]", "bond_dissociation_enthalpy_kj_per_mol": 479}